Geometry, calculated (gas phase, Å, at the energy minimum)

CN(C)CCCc1ccco1, C9H15NO:

26
C9H15NO
C -1.4332 -0.2344 -1.2255
C -2.1347 -2.1388 -2.0569
H -0.6231 -2.3513 -3.5994
H 2.3239 2.4159 1.1467
H 2.3742 -0.9608 -0.0587
C -1.1303 0.4251 1.1754
H 0.2521 -1.1243 0.6696
N 1.3054 0.6473 0.7289
C -0.5851 -0.5510 -2.2362
C -1.4813 0.8780 -0.2444
H -0.7701 1.6347 -0.5715
C 2.5374 -0.1070 0.5970
H 0.4641 -0.4905 2.3048
H -2.8132 -2.9702 -2.0928
H -2.4766 1.3257 -0.2490
H 0.2682 0.0297 -2.5392
O -2.3885 -1.2030 -1.1008
H -1.8607 -0.3105 1.5159
H 2.9065 -0.4789 1.5661
C -1.0450 -1.7943 -2.7820
H -1.2092 1.2780 1.8511
C 0.2518 -0.2062 1.2599
H 0.6266 2.4222 1.6160
C 1.5244 1.8093 1.5689
H 1.8072 1.5313 2.5972
H 3.3091 0.5242 0.1588

Rotational constants (GHz): 2.126, 0.649, 0.567

COC(=O)CCCC(=O)OC, C7H12O4:

23
C7H12O4
H -2.8633 0.9818 -0.5621
C -1.3168 0.4189 0.7822
H -1.4455 -1.0729 2.9227
H -1.2299 -0.3397 -1.8749
C 0.4543 0.9645 -1.6247
C 3.0607 -0.4749 0.5218
H 0.6852 1.9594 -1.2460
H -2.0834 -2.4547 1.9871
C -1.4370 -1.5853 1.9646
H 2.4734 -0.7006 1.4084
C 1.1787 -0.0535 -0.7812
O 2.3369 0.4286 -0.3198
C -1.0473 0.7188 -1.6937
O 0.7905 -1.1763 -0.5690
H 0.8892 0.8949 -2.6240
O -0.4246 0.7907 1.5061
H 3.9731 0.0445 0.7897
H -1.4569 1.2728 -2.5376
H -1.6327 2.2239 -0.2549
H -0.4195 -1.8688 1.7079
H 3.2821 -1.3963 -0.0099
O -1.9687 -0.7384 0.9398
C -1.7983 1.1626 -0.4323

Rotational constants (GHz): 1.478, 0.913, 0.695